Distorted molecules: computed positions (Å) and forces (meV/Å, ±9); atoms in the order of the SMILES, hydrogens last

c1cc([SiH2]C[C@@H]2CO2)ccn1:

Energy above the relaxed shape: 972 meV

atom x y z Fx Fy Fz
C1 2.611 -1.150 -0.365 12 3 -18
C2 1.550 -0.572 0.321 -52 13 49
C3 1.100 0.699 -0.053 37 176 -105
Si4 -0.365 1.501 0.788 -17 2628 -667
C5 -1.956 0.693 0.191 -47 161 -43
C6 -1.842 -0.806 0.178 63 -24 8
C7 -2.816 -1.683 0.826 5 1 -9
O8 -1.549 -1.419 1.443 8 -9 7
C9 1.770 1.312 -1.114 -21 18 -9
C10 2.821 0.650 -1.739 -2 6 -5
N11 3.247 -0.563 -1.383 3 -36 30
H12 2.970 -2.133 -0.084 -13 23 -4
H13 1.079 -1.113 1.131 -3 -18 14
H14 -0.380 3.368 0.333 25 -3094 743
H15 -0.242 1.347 2.249 1 121 -40
H16 -2.774 1.004 0.844 11 11 -4
H17 -2.188 1.047 -0.816 -4 -1 21
H18 -1.261 -1.224 -0.637 3 -3 -2
H19 -3.665 -1.238 1.328 -13 11 11
H20 -2.946 -2.700 0.478 6 22 -2
H21 1.485 2.298 -1.457 -6 -8 23
H22 3.346 1.115 -2.563 4 2 -1

C#CCCc1ccc(C#N)cc1:

Energy above the relaxed shape: 2555 meV

atom x y z Fx Fy Fz
C1 2.239 2.378 1.134 -2538 -1927 1541
C2 1.372 1.664 1.695 2206 2546 -968
C3 0.306 0.928 2.447 2687 -4051 -7417
C4 -0.965 0.713 1.465 -101 3732 4821
C5 -0.682 0.011 0.281 666 -3625 -3274
C6 -0.667 -1.414 0.333 1619 2456 -6780
C7 -0.387 -2.190 -0.924 -985 7773 2632
C8 -0.265 -1.455 -2.074 1441 1652 -1615
C9 0.064 -2.156 -3.280 208 -1205 -2104
N10 0.325 -2.721 -4.281 -435 1011 1791
C11 -0.180 0.034 -2.170 -1360 -5336 4864
C12 -0.412 0.655 -0.999 -314 3354 2960
H13 2.954 3.031 0.649 -434 -553 280
H14 0.130 1.304 3.320 -1439 2474 4959
H15 0.771 -0.102 2.574 -720 977 178
H16 -1.290 1.801 1.318 -73 -1634 -121
H17 -1.647 0.200 2.184 -35 309 -1050
H18 -0.910 -1.986 1.095 -1033 -2086 4021
H19 -0.483 -3.158 -0.894 -153 -5142 -117
H20 -0.015 0.570 -2.973 843 1936 -4185
H21 -0.389 1.843 -0.916 -50 -2662 -416